**Proton affinities of CC(C)(C)CC(=O)Nc1cccc(Br)c1, calculated (gas phase, 298.15 K, from a machine-learned potential, ±0.03 eV)**

{"ion_formed": "CC(C)(C)CC(=[OH+])Nc1cccc(Br)c1", "atom": "O", "proton_affinity_ev": 9.306}